**Computed acidities of CC(=O)OCC(N)CC#N (gas phase, 298.15 K, ±0.02 eV)**

{"ion_formed": "[CH2-]C(=O)OCC(N)CC#N", "atom": "C", "deprotonation_enthalpy_ev": 15.547}
{"ion_formed": "CC(=O)OCC(N)[CH-]C#N", "atom": "C", "deprotonation_enthalpy_ev": 15.799}
{"ion_formed": "CC(=O)OCC([NH-])CC#N", "atom": "N", "deprotonation_enthalpy_ev": 16.244}